Calculated electron affinities of radicals (isolated molecules, 298.15 K, from a machine-learned potential, ±2 kJ/mol):

radical	anion	electron affinity (kJ/mol)
CSOC(=O)[CH]C(=O)O	CSOC(=O)[CH-]C(=O)O	325
C=COC(=O)[CH]C(=O)O	C=COC(=O)[CH-]C(=O)O	327
C#COC(=O)[CH]C(=O)O	C#COC(=O)[CH-]C(=O)O	356
[C]#COC(=O)CC(=O)O	[C-]#COC(=O)CC(=O)O	366
C=COC(=O)CC([O])=O	C=COC(=O)CC(=O)[O-]	379
CSOC(=O)CC([O])=O	CSOC(=O)CC(=O)[O-]	388
C#COC(=O)CC([O])=O	C#COC(=O)CC(=O)[O-]	400